Bonds broken and formed, calculated (gas phase, 298.15 K, bond dissociation enthalpies in kJ/mol, ±2 kJ/mol)

CCCNC[N+](=O)[O-] + methane, C → CCNC[N+](=O)[O-] + ethane, CC
Broken: C-C in CCCNC[N+](=O)[O-] 352.0, C-H in methane, C 438.0
Formed: C-C in CCNC[N+](=O)[O-] 356.4, C-H in ethane, CC 422.8
ΔH = 790.0 - 779.2 = 10.8 kJ/mol